**Electron affinities of radicals, computed (gas phase, 298.15 K, ±2 kJ/mol)**

| radical | anion | electron affinity (kJ/mol) |
| --- | --- | --- |
| C=C(C)[C](N)C(=O)NCCC#N | C=C(C)[C-](N)C(=O)NCCC#N | 156.8 |
| C=C(C)C(N)C(=O)[N]CCC#N | C=C(C)C(N)C(=O)[N-]CCC#N | 328.0 |
| C=C(C)C(N)C(=O)NC[CH]C#N | C=C(C)C(N)C(=O)NC[CH-]C#N | 194.1 |
| C=C(C)[C](N)C(=O)NCCO | C=C(C)[C-](N)C(=O)NCCO | 152.5 |
| C=C(C)C([NH])C(=O)NCCO | C=C(C)C([NH-])C(=O)NCCO | 188.2 |
| C=C(C)C(N)C(=O)[N]CCO | C=C(C)C(N)C(=O)[N-]CCO | 320.9 |
| C=C(C)C(N)C(=O)NCC[O] | C=C(C)C(N)C(=O)NCC[O-] | 244.0 |
| C=C(C)[C](N)C(=O)NCc1ccc(Cl)cc1 | C=C(C)[C-](N)C(=O)NCc1ccc(Cl)cc1 | 149.0 |
| C=C(C)C([NH])C(=O)NCc1ccc(Cl)cc1 | C=C(C)C([NH-])C(=O)NCc1ccc(Cl)cc1 | 180.4 |
| C=C(C)C(N)C(=O)[N]Cc1ccc(Cl)cc1 | C=C(C)C(N)C(=O)[N-]Cc1ccc(Cl)cc1 | 314.1 |
| C=C(C)C[N]C(=O)C(N)C(C)(C)C | C=C(C)C[N-]C(=O)C(N)C(C)(C)C | 297.5 |
| C=C(C)CNC(=O)[C](N)C(C)(C)C | C=C(C)CNC(=O)[C-](N)C(C)(C)C | 104.3 |
| C=C[C](N)C(=O)NCBr | C=C[C-](N)C(=O)NCBr | 174.7 |
| C=C[C](N)C(=O)NCC | C=C[C-](N)C(=O)NCC | 126.7 |
| C=CC([NH])C(=O)NCC | C=CC([NH-])C(=O)NCC | 162.2 |
| C=C[C](N)C(=O)NCC#N | C=C[C-](N)C(=O)NCC#N | 171.5 |
| C=CC(N)C(=O)[N]CC#N | C=CC(N)C(=O)[N-]CC#N | 350.6 |
| C=CC(N)C(=O)N[CH]C#N | C=CC(N)C(=O)N[CH-]C#N | 150.1 |
| C=C[C](N)C(=O)NCC(=O)OC | C=C[C-](N)C(=O)NCC(=O)OC | 138.8 |
| C=CC([NH])C(=O)NCC(=O)OC | C=CC([NH-])C(=O)NCC(=O)OC | 167.4 |
| C=CC(N)C(=O)[N]CC(=O)OC | C=CC(N)C(=O)[N-]CC(=O)OC | 301.4 |
| C=CC(N)C(=O)N[CH]C(=O)OC | C=CC(N)C(=O)N[CH-]C(=O)OC | 164.4 |
| C=C[C](N)C(=O)NCC(C)(C)C | C=C[C-](N)C(=O)NCC(C)(C)C | 135.4 |
| C=CC([NH])C(=O)NCC(C)(C)C | C=CC([NH-])C(=O)NCC(C)(C)C | 171.6 |
| C=CC(N)C(=O)[N]CC(C)(C)C | C=CC(N)C(=O)[N-]CC(C)(C)C | 287.9 |
| C=C[C](N)C(=O)NCC(C)C | C=C[C-](N)C(=O)NCC(C)C | 131.2 |
| C=CC([NH])C(=O)NCC(C)C | C=CC([NH-])C(=O)NCC(C)C | 166.1 |
| C=CC(N)C(=O)[N]CC(C)C | C=CC(N)C(=O)[N-]CC(C)C | 285.2 |
| C=C[C](N)C(=O)NCC(N)=O | C=C[C-](N)C(=O)NCC(N)=O | 175.4 |
| C=CC(N)C(=O)[N]CC(N)=O | C=CC(N)C(=O)[N-]CC(N)=O | 342.5 |
| C=CC(N)C(=O)N[CH]C(N)=O | C=CC(N)C(=O)N[CH-]C(N)=O | 148.6 |
| C=CC(N)C(=O)NCC([NH])=O | C=CC(N)C(=O)NCC([NH-])=O | 321.3 |
| C=C[C](N)C(=O)NCC=O | C=C[C-](N)C(=O)NCC=O | 139.7 |
| C=CC([NH])C(=O)NCC=O | C=CC([NH-])C(=O)NCC=O | 183.6 |
| C=CC(N)C(=O)[N]CC=O | C=CC(N)C(=O)[N-]CC=O | 333.1 |
| C=CC(N)C(=O)N[CH]C=O | C=CC(N)C(=O)N[CH-]C=O | 185.9 |